# Conformers of O=C(/C=C/CO)CC1CCC1 (computed, gas phase, atoms numbered as in the SMILES, hydrogens last, ±0.4 kJ/mol)

{"conformer": "1", "shape": "O1-C2-C3-C4 4°; C3-C4-C5-O6 4°; C4-C5-O6-H16 67°; O1-C2-C7-C8 3°; C2-C7-C8-C9 175°", "energy_above_the_lowest_kj_per_mol": 0.0}
{"conformer": "2", "shape": "O1-C2-C3-C4 -1°; C3-C4-C5-O6 0°; C4-C5-O6-H16 -178°; O1-C2-C7-C8 3°; C2-C7-C8-C9 69°", "energy_above_the_lowest_kj_per_mol": 0.3}
{"conformer": "3", "shape": "O1-C2-C3-C4 178°; C3-C4-C5-O6 2°; C4-C5-O6-H16 65°; O1-C2-C7-C8 4°; C2-C7-C8-C9 174°", "energy_above_the_lowest_kj_per_mol": 0.9}
{"conformer": "4", "shape": "O1-C2-C3-C4 179°; C3-C4-C5-O6 -124°; C4-C5-O6-H16 61°; O1-C2-C7-C8 4°; C2-C7-C8-C9 175°", "energy_above_the_lowest_kj_per_mol": 1.0}
{"conformer": "5", "shape": "O1-C2-C3-C4 -178°; C3-C4-C5-O6 0°; C4-C5-O6-H16 -180°; O1-C2-C7-C8 -2°; C2-C7-C8-C9 -175°", "energy_above_the_lowest_kj_per_mol": 2.7}